Calculated conformers of O=C(O)/C=C/[SiH3] (isolated molecules, atoms numbered as in the SMILES, hydrogens last, ±0.1 kcal/mol)

{"conformer": "1", "shape": "O1-C2-O3-H7 0°; O1-C2-C4-C5 0°", "relative_energy_kcal_per_mol": 0.00}
{"conformer": "2", "shape": "O1-C2-O3-H7 0°; O1-C2-C4-C5 180°", "relative_energy_kcal_per_mol": 0.34}
{"conformer": "3", "shape": "O1-C2-O3-H7 0°; O1-C2-C4-C5 0°", "relative_energy_kcal_per_mol": 1.41}
{"conformer": "4", "shape": "O1-C2-O3-H7 -180°; O1-C2-C4-C5 0°", "relative_energy_kcal_per_mol": 5.32}
{"conformer": "5", "shape": "O1-C2-O3-H7 175°; O1-C2-C4-C5 164°", "relative_energy_kcal_per_mol": 5.91}